**Computed reaction enthalpies from bond strengths (gas phase, 298.15 K, bond dissociation enthalpies in kcal/mol, ±0.5 kcal/mol)**

CCC=CC(=O)OC + OO (hydrogen peroxide) → O (water) + CCC(O)=CC(=O)OC
Broken: H-C in CCC=CC(=O)OC 108.8, O-O in OO (hydrogen peroxide) 50.1
Formed: H-O in O (water) 118.6, C-O in CCC(O)=CC(=O)OC 119.4
ΔH = 158.9 - 238.0 = -79.1 kcal/mol

CCC=CC(N)=O + OO (hydrogen peroxide) → NO (hydroxylamine) + CCC=CC(=O)O
Broken: N-C in CCC=CC(N)=O 97.5, O-O in OO (hydrogen peroxide) 50.1
Formed: N-O in NO (hydroxylamine) 63.6, C-O in CCC=CC(=O)O 108.6
ΔH = 147.6 - 172.2 = -24.6 kcal/mol